**Proton affinities, computed (gas phase, 298.15 K, machine-learned potential, ±0.02 eV)**

COCC1COC(=O)C1

ion formed: atom, proton affinity (eV)
COCC1COC(=[OH+])C1: O, 8.990
C[OH+]CC1COC(=O)C1: O, 8.322
COCC1C[OH+]C(=O)C1: O, 8.308

COCC1COC(=O)C1C(=O)OC

COCC1COC(=[OH+])C1C(=O)OC: O, 9.247
COCC1COC(=O)C1C(=[OH+])OC: O, 9.177
COCC1C[OH+]C(=O)C1C(=O)OC: O, 8.183

COCC1COC(=O)C1CCl

COCC1COC(=[OH+])C1CCl: O, 8.952
C[OH+]CC1COC(=O)C1CCl: O, 8.480
COCC1C[OH+]C(=O)C1CCl: O, 8.138

COCC1COC(=O)C1CO

COCC1COC(=[OH+])C1CO: O, 9.204
C[OH+]CC1COC(=O)C1CO: O, 8.916
COCC1C[OH+]C(=O)C1CO: O, 8.374

COCC1COC(=O)C1c1ccc(C)cc1

COCC1COC(=[OH+])C1c1ccc(C)cc1: O, 9.129
C[OH+]CC1COC(=O)C1c1ccc(C)cc1: O, 8.678
COCC1C[OH+]C(=O)C1c1ccc(C)cc1: O, 8.483

COc1ccc(C2CCOC2=O)cc1

COc1ccc(C2CCOC2=[OH+])cc1: O, 9.012
C[OH+]c1ccc(C2CCOC2=O)cc1: O, 8.159